Distorted molecules, calculated forces (eV/Å, ±0.009) and positions (Å). Atoms in the order of the SMILES, hydrogens last

C=CCNC(C)=O

Energy above the relaxed shape: 0.30 eV

atom Fx Fy Fz x y z
C1 0.75 -0.87 -1.51 -1.56 -0.77 2.53
C2 -1.60 1.10 2.69 -1.04 -0.93 1.27
C3 -0.52 -1.72 -1.08 -1.08 0.17 0.26
N4 -0.17 -0.11 -1.27 0.24 0.47 -0.20
C5 -0.90 -0.65 -2.04 0.64 0.24 -1.47
C6 -0.95 -0.92 -2.85 2.10 0.58 -1.76
O7 1.35 0.78 1.65 -0.11 -0.22 -2.36
H8 0.00 0.59 -0.44 -1.55 -1.61 3.25
H9 0.09 -0.02 0.01 -2.04 0.15 2.83
H10 0.46 -0.63 -0.43 -0.62 -1.87 1.02
H11 -0.43 0.85 0.49 -1.57 1.03 0.64
H12 0.65 0.41 0.76 -1.66 -0.18 -0.64
H13 0.74 0.44 1.04 0.91 0.81 0.41
H14 -0.35 0.73 0.62 2.59 -0.33 -2.18
H15 1.00 0.60 1.34 2.60 0.95 -0.93
H16 -0.13 -0.57 1.02 2.13 1.31 -2.61

CN(/C=C\C(=O)O)COC(F)(F)F

Energy above the relaxed shape: 7.63 eV

atom Fx Fy Fz x y z
C1 -2.56 -1.07 -2.06 -1.18 0.33 -1.02
N2 0.87 -0.74 0.07 -0.20 0.59 -0.09
C3 7.05 2.55 0.02 0.08 -0.14 0.96
C4 -3.40 -7.83 5.55 -0.52 -1.04 1.57
C5 12.37 7.09 -1.67 -2.07 -1.51 1.48
O6 -7.42 5.70 -4.05 -2.85 -0.84 1.03
O7 -4.35 -11.24 5.38 -2.20 -2.53 2.02
C8 1.71 11.69 -1.31 0.65 1.56 -0.25
O9 4.53 -5.71 2.59 1.36 1.83 -1.55
C10 -7.76 -0.45 6.12 2.49 0.68 -1.37
F11 8.01 1.80 -8.63 3.20 0.67 -2.28
F12 -0.50 0.38 1.72 1.82 -0.52 -1.52
F13 -2.20 0.85 -2.01 3.26 0.59 -0.17
H14 0.39 -1.40 -1.29 -2.12 0.77 -0.54
H15 0.09 -0.27 0.94 -1.00 0.86 -1.99
H16 -0.73 2.33 0.89 -1.15 -0.83 -1.31
H17 -3.06 -0.64 -0.74 1.23 0.07 1.32
H18 -2.33 1.69 -1.91 0.20 -1.67 2.35
H19 1.41 -0.87 0.62 -3.21 -2.62 1.94
H20 0.20 -2.30 2.11 0.10 2.66 -0.58
H21 -2.33 -1.57 -2.33 1.42 1.90 0.65